Calculated bond dissociation enthalpies of COC(=O)CC(=O)c1cccc(C(C)=O)c1 (isolated molecules, 298.15 K, ±0.6 kcal/mol)

bond: radicals formed, bond dissociation enthalpy (kcal/mol)
- C-C: [CH2]C(=O)OC + CC(=O)c1cccc([C]=O)c1, 79.5
- C-C: COC(=O)CC(=O)c1cccc([C]=O)c1 + [CH3] (methyl radical), 86.2
- C-C: CO[C]=O + [CH2]C(=O)c1cccc(C(C)=O)c1, 86.7
- C-O: [CH3] (methyl radical) + CC(=O)c1cccc(C(=O)CC([O])=O)c1, 89.4
- C-H: COC(=O)[CH]C(=O)c1cccc(C(C)=O)c1 + [H] (hydrogen atom), 95.7
- C-H: [CH2]C(=O)c1cccc(C(=O)CC(=O)OC)c1 + [H] (hydrogen atom), 96.3
- C-C: COC(=O)CC(=O)c1c[c]ccc1 + C[C]=O (acetyl radical), 98.3
- C-C: COC(=O)C[C]=O + CC(=O)c1c[c]ccc1, 99.4
- C-H: [CH2]OC(=O)CC(=O)c1cccc(C(C)=O)c1 + [H] (hydrogen atom), 99.9
- C-O: C[O] (methoxy radical) + CC(=O)c1cccc(C(=O)C[C]=O)c1, 101.1
- C-H: COC(=O)CC(=O)c1[c]c(C(C)=O)ccc1 + [H] (hydrogen atom), 111.0
- C-H: COC(=O)CC(=O)c1cc[c]c(C(C)=O)c1 + [H] (hydrogen atom), 112.6
- C-H: COC(=O)CC(=O)c1[c]ccc(C(C)=O)c1 + [H] (hydrogen atom), 112.7
- C-H: COC(=O)CC(=O)c1c[c]cc(C(C)=O)c1 + [H] (hydrogen atom), 112.9